## Calculated electron affinities of radicals (isolated molecules, 298.15 K, ±3 kJ/mol)

radical                       anion                          electron affinity (kJ/mol)
CCn1c(C=N[O])cc(F)c1Nc1nnsn1  CCn1c(C=N[O-])cc(F)c1Nc1nnsn1  209
CCn1c(C=NO)cc(F)c1[N]c1nnsn1  CCn1c(C=NO)cc(F)c1[N-]c1nnsn1  252
CCn1cc([NH])nn1               CCn1cc([NH-])nn1               134